**Computed bonds broken and formed (gas phase, 298.15 K, bond dissociation enthalpies in kcal/mol, from a machine-learned potential, ±0.5 kcal/mol)**

CSc1cc(C=O)ccn1 + [H][H] (hydrogen) → O=Cc1ccnc(S)c1 + C (methane); broken S-C in CSc1cc(C=O)ccn1 74.8, H-H in [H][H] (hydrogen) 104.1; formed S-H in O=Cc1ccnc(S)c1 86.7, C-H in C (methane) 104.7; ΔH 178.9 - 191.4 = -12.5 kcal/mol